# Computed conformers (gas phase, atoms numbered as in the SMILES, hydrogens last, ±0.004 eV)

## NC/C=C/C=N\C(F)(F)F

conformer: shape | relative energy (eV)
- 1: H11-N1-C2-C3 58°; N1-C2-C3-C4 1°; C3-C4-C5-N6 -180°; C5-N6-C7-F8 -61° | 0.000
- 2: H11-N1-C2-C3 171°; N1-C2-C3-C4 -4°; C3-C4-C5-N6 -178°; C5-N6-C7-F8 179° | 0.006
- 3: H11-N1-C2-C3 172°; N1-C2-C3-C4 126°; C3-C4-C5-N6 179°; C5-N6-C7-F8 180° | 0.016
- 4: H11-N1-C2-C3 -64°; N1-C2-C3-C4 -116°; C3-C4-C5-N6 -179°; C5-N6-C7-F8 180° | 0.031
- 5: H11-N1-C2-C3 175°; N1-C2-C3-C4 -127°; C3-C4-C5-N6 -179°; C5-N6-C7-F8 -61° | 0.090

## NC/C=C/C=N/C(F)F

- 1: H10-N1-C2-C3 -59°; N1-C2-C3-C4 0°; C3-C4-C5-N6 -180°; C5-N6-C7-F8 -127° | 0.000
- 2: H10-N1-C2-C3 173°; N1-C2-C3-C4 127°; C3-C4-C5-N6 -180°; C5-N6-C7-F8 -128° | 0.010
- 3: H10-N1-C2-C3 68°; N1-C2-C3-C4 5°; C3-C4-C5-N6 180°; C5-N6-C7-F8 -128° | 0.012
- 4: H10-N1-C2-C3 -173°; N1-C2-C3-C4 5°; C3-C4-C5-N6 180°; C5-N6-C7-F8 -59° | 0.087
- 5: H10-N1-C2-C3 -69°; N1-C2-C3-C4 126°; C3-C4-C5-N6 180°; C5-N6-C7-F8 -61° | 0.090

## NC/C=C\C=N/C(F)F

- 1: H10-N1-C2-C3 -69°; N1-C2-C3-C4 126°; C3-C4-C5-N6 -179°; C5-N6-C7-F8 -65° | 0.000
- 2: H10-N1-C2-C3 56°; N1-C2-C3-C4 -118°; C3-C4-C5-N6 180°; C5-N6-C7-F8 -177° | 0.011
- 3: H10-N1-C2-C3 57°; N1-C2-C3-C4 63°; C3-C4-C5-N6 178°; C5-N6-C7-F8 -65° | 0.050
- 4: H10-N1-C2-C3 176°; N1-C2-C3-C4 -148°; C3-C4-C5-N6 -179°; C5-N6-C7-F8 -178° | 0.052

## NC/C=C/C=N/C(N)=O

- 1: H10-N1-C2-C3 59°; N1-C2-C3-C4 0°; C3-C4-C5-N6 180°; C5-N6-C7-N8 -179°; N6-C7-N8-H17 -2° | 0.000
- 2: H10-N1-C2-C3 -174°; N1-C2-C3-C4 5°; C3-C4-C5-N6 180°; C5-N6-C7-N8 -180°; N6-C7-N8-H17 179° | 0.010
- 3: H10-N1-C2-C3 -174°; N1-C2-C3-C4 -126°; C3-C4-C5-N6 -180°; C5-N6-C7-N8 -178°; N6-C7-N8-H17 -179° | 0.015
- 4: H10-N1-C2-C3 54°; N1-C2-C3-C4 -116°; C3-C4-C5-N6 180°; C5-N6-C7-N8 -179°; N6-C7-N8-H17 -2° | 0.018
- 5: H10-N1-C2-C3 -63°; N1-C2-C3-C4 -126°; C3-C4-C5-N6 -179°; C5-N6-C7-N8 -176°; N6-C7-N8-H17 0° | 0.081